## Enthalpies of homolysis (calculated, gas phase, 298.15 K, ±0.02 eV)

### CC(C)C(=S)CS(C)(=O)=O

| bond | radicals formed | enthalpy of homolysis (eV) |
| --- | --- | --- |
| C-S | [CH2]C(=S)C(C)C + C[S](=O)=O | 2.312 |
| C-C | [CH3] (methyl radical) + C[CH]C(=S)CS(C)(=O)=O | 2.975 |
| C-S | CC(C)C(=S)C[S](=O)=O + [CH3] (methyl radical) | 3.166 |
| C-H | C[C](C)C(=S)CS(C)(=O)=O + [H] (hydrogen atom) | 3.331 |
| C-C | C[CH]C (isopropyl radical) + CS(=O)(=O)C[C]=S | 3.673 |
| C-C | CC(C)[C]=S + [CH2]S(C)(=O)=O | 3.758 |
| C-H | CC(C)C(=S)[CH]S(C)(=O)=O + [H] (hydrogen atom) | 3.799 |
| C-H | [CH2]C(C)C(=S)CS(C)(=O)=O + [H] (hydrogen atom) | 4.399 |
| C-H | [CH2]S(=O)(=O)CC(=S)C(C)C + [H] (hydrogen atom) | 4.531 |

### O=C1C(B(O)O)CCC1C1CO1

| bond | radicals formed | enthalpy of homolysis (eV) |
| --- | --- | --- |
| C-H | O=C1[C](C2CO2)CCC1B(O)O + [H] (hydrogen atom) | 3.744 |
| C-H | O=C1[C](B(O)O)CCC1C1CO1 + [H] (hydrogen atom) | 3.751 |
| C-C | O=C1[CH]CCC1B(O)O + [CH]1CO1 | 3.771 |
| C-H | O=C1C(B(O)O)[CH]CC1C1CO1 + [H] (hydrogen atom) | 4.255 |
| C-B | O=C1[CH]CCC1C1CO1 + O[B]O | 4.265 |
| C-H | O=C1C(B(O)O)C[CH]C1C1CO1 + [H] (hydrogen atom) | 4.290 |
| C-H | O=C1C(B(O)O)CCC1[C]1CO1 + [H] (hydrogen atom) | 4.429 |
| C-H | O=C1C(B(O)O)CCC1C1[CH]O1 + [H] (hydrogen atom) | 4.502 |
| O-H | [O]B(O)C1CCC(C2CO2)C1=O + [H] (hydrogen atom) | 5.034 |
| B-O | O=C1C([B]O)CCC1C1CO1 + [OH] (hydroxyl radical) | 6.554 |